Heats of reaction, computed (gas phase, 298.15 K, machine-learned potential, ±3 kJ/mol):

reaction,heat of reaction (kJ/mol),ΔG (kJ/mol)
CCc1cccc2cc(C#N)[nH]c12 + ClCl ⇌ CCc1cc(Cl)cc2cc(C#N)[nH]c12 + Cl,-121,-119
CCc1cccc2cc(C#N)[nH]c12 + C ⇌ CC + Cc1cccc2cc(C#N)[nH]c12,10,6
CCc1cccc2cc(C#N)[nH]c12 + O[N+](=O)[O-] ⇌ CCc1c([N+](=O)[O-])ccc2cc(C#N)[nH]c12 + O,-118,-110
CCc1cccc2cc(C#N)[nH]c12 + C ⇌ C#N + CCc1cccc2cc(C)[nH]c12,30,27
CCc1cccc2cc(C(C)=O)[nH]c12 + O[N+](=O)[O-] ⇌ CCc1c([N+](=O)[O-])ccc2cc(C(C)=O)[nH]c12 + O,-121,-113
CCc1cccc2cc(C(C)=O)[nH]c12 + CN ⇌ CCc1cccc2cc(C(C)=NC)[nH]c12 + O,-5,0
CCc1cccc2cc(C(C)=O)[nH]c12 + [H][H] ⇌ CCc1cccc2cc(C(C)O)[nH]c12,-38,0
CCc1cccc2cc(C(C)=O)[nH]c12 + ClCl ⇌ CC(=O)c1cc2cccc(C(C)Cl)c2[nH]1 + Cl,-128,-124
CCc1cccc2cc(C(C)C)[nH]c12 + C ⇌ CC + Cc1cccc2cc(C(C)C)[nH]c12,10,6
CCc1cccc2cc(C(C)C)[nH]c12 + ClCl ⇌ CCc1cccc2cc(C(C)(C)Cl)[nH]c12 + Cl,-137,-132
CCc1cccc2cc(C(C)C)[nH]c12 + ClCl ⇌ CCc1cc(Cl)cc2cc(C(C)C)[nH]c12 + Cl,-125,-123
CCc1cccc2cc(C(C)C)[nH]c12 + ClCl ⇌ CCc1c(Cl)ccc2cc(C(C)C)[nH]c12 + Cl,-126,-123
CCc1cccc2cc(CN)[nH]c12 + ClCl ⇌ CCc1ccc(Cl)c2cc(CN)[nH]c12 + Cl,-128,-126
CCc1cccc2cc(CN)[nH]c12 + ClCl ⇌ CCc1cccc2cc(C(N)Cl)[nH]c12 + Cl,-142,-139
CCc1cccc2cc(CN)[nH]c12 + ClCl ⇌ CCc1cccc2c(Cl)c(CN)[nH]c12 + Cl,-119,-118
CCc1cccc2cc(CN)[nH]c12 + O[N+](=O)[O-] ⇌ CCc1cccc2c([N+](=O)[O-])c(CN)[nH]c12 + O,-140,-133
CCc1cccc2cc(F)[nH]c12 + ClCl ⇌ Fc1cc2cccc(CCCl)c2[nH]1 + Cl,-123,-118
CCc1cccc2cc(F)[nH]c12 + ClCl ⇌ CCc1cc(Cl)cc2cc(F)[nH]c12 + Cl,-123,-122
CCc1cccc2cc(F)[nH]c12 + O[N+](=O)[O-] ⇌ CCc1ccc([N+](=O)[O-])c2cc(F)[nH]c12 + O,-133,-126
CCc1cccc2cc(F)[nH]c12 + ClCl ⇌ CCc1cccc2c(Cl)c(F)[nH]c12 + Cl,-107,-106
CCc1cccc2cc(SC)[nH]c12 + C ⇌ CC + CSc1cc2cccc(C)c2[nH]1,10,6
CCc1cccc2cc(SC)[nH]c12 + ClCl ⇌ CCc1c(Cl)ccc2cc(SC)[nH]c12 + Cl,-125,-122
CCc1cccc2cc(SC)[nH]c12 + ClCl ⇌ CCc1cc(Cl)cc2cc(SC)[nH]c12 + Cl,-124,-122
CCc1cccc2cc(SC)[nH]c12 + ClCl ⇌ CCc1cccc2cc(SCCl)[nH]c12 + Cl,-118,-113
CCc1cccc2cc([N+](=O)[O-])[nH]c12 + O[N+](=O)[O-] ⇌ CCc1cc([N+](=O)[O-])cc2cc([N+](=O)[O-])[nH]c12 + O,-128,-122
CCc1cccc2cc([N+](=O)[O-])[nH]c12 + C ⇌ CC + Cc1cccc2cc([N+](=O)[O-])[nH]c12,10,6
CCc1cccc2cc([N+](=O)[O-])[nH]c12 + O[N+](=O)[O-] ⇌ CCc1cccc2c([N+](=O)[O-])c([N+](=O)[O-])[nH]c12 + O,-80,-75
CCc1cccc2cc([N+](=O)[O-])[nH]c12 + ClCl ⇌ CCc1c(Cl)ccc2cc([N+](=O)[O-])[nH]c12 + Cl,-123,-120
CN(C)c1cc2cccc(-c3ccccc3)c2[nH]1 + ClCl ⇌ CN(CCl)c1cc2cccc(-c3ccccc3)c2[nH]1 + Cl,-137,-133
CN(C)c1cc2cccc(-c3ccccc3)c2[nH]1 + O[N+](=O)[O-] ⇌ CN(C)c1cc2ccc([N+](=O)[O-])c(-c3ccccc3)c2[nH]1 + O,-122,-116
CN(C)c1cc2cccc(-c3ccccc3)c2[nH]1 + O[N+](=O)[O-] ⇌ CN(C)c1cc2c([N+](=O)[O-])ccc(-c3ccccc3)c2[nH]1 + O,-139,-133
CN(C)c1cc2cccc(-c3ccccc3)c2[nH]1 + ClCl ⇌ CN(C)c1cc2cccc(-c3ccccc3Cl)c2[nH]1 + Cl,-120,-117